Conformers (calculated, gas phase, atoms numbered as in the SMILES, hydrogens last, ±0.1 kcal/mol):

C=CCC[C@@](N)(C#N)c1ccc(F)cc1

conformer  shape                                                                                         energy above the lowest (kcal/mol)
1          C1-C2-C3-C4 116°; C2-C3-C4-C5 178°; C3-C4-C5-N6 179°; C4-C5-N6-H23 61°; C4-C5-C9-C10 69°      0.00
2          C1-C2-C3-C4 -123°; C2-C3-C4-C5 67°; C3-C4-C5-N6 -71°; C4-C5-N6-H23 62°; C4-C5-C9-C10 -96°     0.17
3          C1-C2-C3-C4 1°; C2-C3-C4-C5 -180°; C3-C4-C5-N6 180°; C4-C5-N6-H23 178°; C4-C5-C9-C10 -107°    0.22
4          C1-C2-C3-C4 -116°; C2-C3-C4-C5 -174°; C3-C4-C5-N6 -60°; C4-C5-N6-H23 -179°; C4-C5-C9-C10 80°  0.48
5          C1-C2-C3-C4 -1°; C2-C3-C4-C5 -176°; C3-C4-C5-N6 -60°; C4-C5-N6-H23 64°; C4-C5-C9-C10 82°      0.86

CC(=O)[C@@H]1C[C@@H](S(C)(=O)=O)CO1

conformer  shape                               energy above the lowest (kcal/mol)
1          C1-C2-C4-C5 154°; C5-C6-S7-C8 -70°  0.00
2          C1-C2-C4-C5 173°; C5-C6-S7-C8 61°   0.18
3          C1-C2-C4-C5 173°; C5-C6-S7-C8 -68°  0.55
4          C1-C2-C4-C5 -81°; C5-C6-S7-C8 61°   1.02
5          C1-C2-C4-C5 179°; C5-C6-S7-C8 179°  1.31

O/N=C/c1sncc1B(O)O

conformer  shape                                                                                                                            energy above the lowest (kcal/mol)
1          H12-O1-N2-C3 -179°; N2-C3-C4-S5 -178°; C7-C8-B9-O10 -1°; C8-B9-O10-H15 -180°; C8-B9-O11-H16 0°; hydrogen bond O11-H···N2 1.82 Å  0.00
2          H12-O1-N2-C3 -180°; N2-C3-C4-S5 1°; C7-C8-B9-O10 -1°; C8-B9-O10-H15 180°; C8-B9-O11-H16 -180°                                    5.22
3          H12-O1-N2-C3 178°; N2-C3-C4-S5 141°; C7-C8-B9-O10 -29°; C8-B9-O10-H15 176°; C8-B9-O11-H16 -180°                                  10.28